**Enthalpies of isomers, computed (isolated molecules, 298.15 K)**

C4H5F3N2O2 (±0.9 kJ/mol):

isomer	ΔH relative to the lowest isomer listed (kJ/mol)
O=[N+]([O-])C/N=C\CC(F)(F)F	12.7
O=[N+]([O-])C/N=C/CC(F)(F)F	0.0

C9H12N2 (±2 kJ/mol):

isomer	ΔH relative to the lowest isomer listed (kJ/mol)
CN(C)/C=C/C=C/C=C\C#N	131.1
C=CC[C@H](C=C)N/C=C\C#N	140.1
C#CC/C=C/N(C)CCC#N	239.3
CCC/N=C/c1ccncc1	15.4
NC/C=C/c1ccc(N)cc1	0.0
C=CN(C)Cc1ccncc1	63.2
NC/C=N/Cc1ccccc1	25.8
N#CC/C=C/C=C/C=C/CN	124.9
C=C[C@H](N/C=C\C#N)C(=C)C	134.0
CN(C)/C=C/c1ccncc1	46.8
C#CCCN(C)/C=C/CC#N	236.0
C/C(=C\c1ccncc1)CN	22.8

C7H7F3O2S (±1 kJ/mol):

isomer	ΔH relative to the lowest isomer listed (kJ/mol)
C=C/C=C(\C(=O)C(F)(F)F)[S@](C)=O	2.4
C=C/C=C(/C(=O)C(F)(F)F)[S@](C)=O	0.0

C4H6F2S (±0.7 kJ/mol):

isomer	ΔH relative to the lowest isomer listed (kJ/mol)
FC(F)[C@H]1C[C@H]1S	1.2
FC(F)[C@H]1C[C@@H]1S	0.0

C3H2BrNO (±0.7 kJ/mol):

isomer	ΔH relative to the lowest isomer listed (kJ/mol)
N#C[C@H]1O[C@@H]1Br	0.0
N#C[C@H]1O[C@H]1Br	3.1

C13H17N7S (±1.3 kJ/mol):

isomer	ΔH relative to the lowest isomer listed (kJ/mol)
CCn1ccc([C@H](Nc2nnsn2)[C@H](C)c2ccc[nH]2)n1	0.6
CCn1ccc([C@H](Nc2nnsn2)[C@@H](C)c2ccc[nH]2)n1	0.0

C7H11F2N (±0.8 kJ/mol):

isomer	ΔH relative to the lowest isomer listed (kJ/mol)
C=C(C)C/C(=N\C)C(F)F	0.0
C=C(C)C/C(=N/C)C(F)F	17.1

C13H22O (±1 kJ/mol):

isomer	ΔH relative to the lowest isomer listed (kJ/mol)
C1CC[C@H]2C[C@H](OC3CC3)CC[C@H]2C1	34.1
C1CC[C@H]2C[C@@H](OC3CC3)CC[C@@H]2C1	0.0
C1CC[C@H]2C[C@@H](OC3CC3)CC[C@H]2C1	34.4
C1CC[C@H]2C[C@H](OC3CC3)CC[C@@H]2C1	26.7